One bond to hydrogen stretched or pressed, calculated positions (Å) and forces (eV/Å, ±0.009). Atoms in the order of the SMILES, hydrogens last

molecule,bond,relaxed length (Å),length (Å),"force on H, away from its neighbour (eV/Å)",energy above the relaxed shape (eV)
C=C(C)[C@@](N)(O)CNC(C)=O,C1–H13,1.079,1.402,-4.906,1.063
C[S@@](=O)[C@H]1C[C@@H]1Cc1ccccc1,C7–H21,1.092,1.310,-3.834,0.514
N#C/C=N/C(=O)C[C@@H]1CO1,C8–H14,1.083,1.408,-4.551,1.005

C=C(C)[C@@](N)(O)CNC(C)=O:

atom,x (Å),y (Å),z (Å),Fx (eV/Å),Fy (eV/Å),Fz (eV/Å)
C1,-1.443,-1.552,0.899,0.319,1.511,3.871
C2,-1.335,-0.732,-0.148,0.010,0.097,0.471
C3,-1.447,-1.223,-1.562,-0.010,-0.045,-0.028
C4,-1.096,0.757,0.050,0.037,0.093,0.069
N5,-2.175,1.479,-0.597,-0.041,-0.030,0.006
O6,-1.047,1.103,1.418,0.043,0.128,-0.055
C7,0.205,1.192,-0.652,0.003,-0.030,-0.023
N8,1.354,0.346,-0.389,-0.029,0.043,0.002
C9,2.028,0.354,0.780,0.018,-0.045,-0.013
C10,3.225,-0.554,0.867,-0.003,-0.017,-0.020
O11,1.694,1.065,1.721,-0.012,0.029,0.023
H12,-1.619,-2.608,0.753,-0.004,-0.026,0.235
H13,-1.346,-1.060,2.208,-0.344,-1.702,-4.589
H14,-0.525,-1.051,-2.123,0.001,-0.005,0.020
H15,-1.653,-2.291,-1.581,-0.008,-0.022,-0.010
H16,-2.237,-0.696,-2.095,0.002,-0.003,0.027
H17,-2.067,2.463,-0.380,0.004,0.008,0.001
H18,-3.047,1.194,-0.166,0.025,0.006,-0.007
H19,-0.118,1.151,1.699,-0.026,-0.003,-0.018
H20,0.435,2.208,-0.327,-0.002,0.004,-0.001
H21,0.037,1.200,-1.725,0.005,0.007,0.023
H22,1.626,-0.320,-1.087,0.010,-0.018,-0.007
H23,3.400,-1.120,-0.046,-0.004,0.011,0.022
H24,3.076,-1.242,1.697,-0.005,0.002,-0.003
H25,4.099,0.052,1.089,0.012,0.006,0.002

C[S@@](=O)[C@H]1C[C@@H]1Cc1ccccc1:

atom,x (Å),y (Å),z (Å),Fx (eV/Å),Fy (eV/Å),Fz (eV/Å)
C1,-0.177,2.431,0.406,-0.006,0.006,0.004
S2,1.035,2.241,1.716,-0.031,-0.012,0.031
O3,0.274,1.988,2.967,0.020,0.012,-0.029
C4,1.642,0.650,1.174,0.040,-0.013,-0.031
C5,2.104,-0.311,2.233,-0.012,0.006,-0.024
C6,0.823,-0.560,1.491,-0.103,-0.229,0.083
C7,0.699,-1.641,0.443,-1.046,-2.662,1.444
C8,-0.258,-1.216,-0.638,-0.099,-0.181,0.109
C9,-1.634,-1.245,-0.412,-0.042,0.033,-0.001
C10,-2.524,-0.766,-1.367,0.012,-0.003,0.028
C11,-2.047,-0.251,-2.568,0.029,0.009,-0.030
C12,-0.677,-0.225,-2.808,-0.056,0.019,-0.012
C13,0.208,-0.705,-1.848,0.081,-0.030,0.043
H14,-0.865,1.587,0.441,-0.003,0.001,-0.002
H15,-0.702,3.365,0.589,0.004,-0.007,-0.001
H16,0.336,2.468,-0.555,-0.001,0.002,-0.002
H17,2.180,0.692,0.235,0.018,0.006,-0.011
H18,2.013,0.015,3.259,-0.007,0.003,0.004
H19,2.964,-0.921,1.999,0.000,-0.005,-0.004
H20,-0.071,-0.351,2.066,0.002,0.007,-0.005
H21,0.287,-2.750,1.005,1.235,3.229,-1.659
H22,1.681,-1.842,0.011,-0.051,-0.170,0.075
H23,-2.011,-1.642,0.523,0.013,-0.012,-0.015
H24,-3.587,-0.797,-1.174,-0.004,0.000,-0.001
H25,-2.736,0.120,-3.313,0.003,-0.003,0.006
H26,-0.299,0.165,-3.742,0.007,-0.004,0.001
H27,1.273,-0.686,-2.042,-0.005,-0.002,-0.003

N#C/C=N/C(=O)C[C@@H]1CO1:

atom,x (Å),y (Å),z (Å),Fx (eV/Å),Fy (eV/Å),Fz (eV/Å)
N1,2.195,-0.505,-4.043,-0.010,0.003,0.012
C2,1.478,-0.392,-3.142,0.010,0.006,-0.009
C3,0.587,-0.183,-2.026,-0.005,-0.057,0.025
N4,0.218,-1.176,-1.326,0.002,0.031,-0.008
C5,-0.692,-0.950,-0.270,0.014,0.057,-0.068
O6,-1.867,-0.778,-0.473,-0.029,-0.005,0.010
C7,-0.071,-1.008,1.106,0.254,-0.013,0.211
C8,0.129,0.398,1.623,2.544,0.636,2.853
C9,-0.862,1.450,1.431,0.024,0.061,0.242
O10,0.325,1.403,0.620,0.102,-0.307,0.230
H11,0.283,0.841,-1.825,-0.004,0.009,-0.004
H12,0.885,-1.526,1.057,-0.020,0.004,-0.003
H13,-0.739,-1.556,1.768,-0.006,0.015,0.029
H14,1.005,0.514,2.719,-2.857,-0.424,-3.517
H15,-0.892,2.275,2.130,-0.005,-0.002,-0.006
H16,-1.778,1.221,0.903,-0.013,-0.015,0.002